Calculated tautomers (gas phase, 298.15 K, ±0.5 kcal/mol)

| tautomer A | tautomer B | ΔH (A to B) (kcal/mol) | ΔG (A to B) (kcal/mol) |
| --- | --- | --- | --- |
| N#CCCC(F)CC(=O)O | N#CCCC(F)C=C(O)O | 23.5 | 23.8 |
| CS(=O)(=O)CN=CCC=O | CS(=O)(=O)CN=CC=CO | -4.3 | -2.9 |
| CS(=O)(=O)CN=CCC=O | CS(=O)(=O)CNC=CC=O | -8.3 | -7.0 |
| O=[N+]([O-])CNc1cccc(F)c1 | [O-][N+](O)=CNc1cccc(F)c1 | 10.0 | 9.3 |